Bond dissociation enthalpies, computed (gas phase, 298.15 K, from a machine-learned potential, ±0.5 kcal/mol):

OCC(O)CC1CC1

bond: radicals formed; bond dissociation enthalpy (kcal/mol)
C-C: O[CH]CO + [CH2]C1CC1; 83.9
C-C: [CH2]O + O[CH]CC1CC1; 85.1
C-H: OC[C](O)CC1CC1 + [H]; 94.3
C-H: O[CH]C(O)CC1CC1 + [H]; 94.8
C-O: [OH] + [CH2]C(O)CC1CC1; 96.6
C-O: OC[CH]CC1CC1 + [OH]; 98.0
C-H: OCC(O)[CH]C1CC1 + [H]; 99.2
C-C: [CH2]C(O)CO + [CH]1CC1; 99.3
O-H: [O]CC(O)CC1CC1 + [H]; 105.8
C-H: OCC(O)C[C]1CC1 + [H]; 106.1
O-H: [O]C(CO)CC1CC1 + [H]; 106.5
C-H: OCC(O)CC1[CH]C1 + [H]; 108.5

OCC(O)Cc1ccc(F)cc1

C-C: O[CH]CO + [CH2]c1ccc(F)cc1; 75.3
C-C: [CH2]O + O[CH]Cc1ccc(F)cc1; 85.7
C-H: OCC(O)[CH]c1ccc(F)cc1 + [H]; 90.0
C-H: OC[C](O)Cc1ccc(F)cc1 + [H]; 94.5
C-H: O[CH]C(O)Cc1ccc(F)cc1 + [H]; 95.7
C-O: [OH] + [CH2]C(O)Cc1ccc(F)cc1; 96.5
C-O: OC[CH]Cc1ccc(F)cc1 + [OH]; 98.2
C-C: [CH2]C(O)CO + Fc1cc[c]cc1; 104.8
O-H: [O]CC(O)Cc1ccc(F)cc1 + [H]; 106.4
O-H: [O]C(CO)Cc1ccc(F)cc1 + [H]; 106.8
C-H: OCC(O)Cc1[c]cc(F)cc1 + [H]; 112.9
C-H: OCC(O)Cc1c[c]c(F)cc1 + [H]; 115.2
C-F: OCC(O)Cc1cc[c]cc1 + [F]; 126.5

OCC(O)Cc1ccco1

C-C: O[CH]CO + [CH2]c1ccco1; 72.2
C-C: [CH2]O + O[CH]Cc1ccco1; 85.8
C-H: OCC(O)[CH]c1ccco1 + [H]; 86.3
C-H: OC[C](O)Cc1ccco1 + [H]; 95.0
C-H: O[CH]C(O)Cc1ccco1 + [H]; 95.4
C-O: [OH] + [CH2]C(O)Cc1ccco1; 96.4
C-O: OC[CH]Cc1ccco1 + [OH]; 98.2
O-H: [O]CC(O)Cc1ccco1 + [H]; 106.5
O-H: [O]C(CO)Cc1ccco1 + [H]; 107.1
C-C: [CH2]C(O)CO + [c]1ccco1; 113.5
C-H: OCC(O)Cc1c[c]co1 + [H]; 120.0
C-H: OCC(O)Cc1cc[c]o1 + [H]; 120.1
C-H: OCC(O)Cc1[c]cco1 + [H]; 120.1

OCC(O)Cc1ccncc1

C-C: O[CH]CO + [CH2]c1ccncc1; 75.8
C-C: [CH2]O + O[CH]Cc1ccncc1; 86.1
C-H: OCC(O)[CH]c1ccncc1 + [H]; 92.2
C-H: OC[C](O)Cc1ccncc1 + [H]; 95.0
C-H: O[CH]C(O)Cc1ccncc1 + [H]; 95.2
C-O: [OH] + [CH2]C(O)Cc1ccncc1; 96.5
C-O: OC[CH]Cc1ccncc1 + [OH]; 98.3
C-C: [CH2]C(O)CO + [c]1ccncc1; 103.7
O-H: [O]CC(O)Cc1ccncc1 + [H]; 106.2
O-H: [O]C(CO)Cc1ccncc1 + [H]; 107.1
C-H: OCC(O)Cc1c[c]ncc1 + [H]; 107.4
C-H: OCC(O)Cc1[c]cncc1 + [H]; 113.3

OCCC(O)C(O)c1cccs1

C-C: O[CH]CCO + O[CH]c1cccs1; 72.7
C-H: OCCC(O)[C](O)c1cccs1 + [H]; 83.6
C-O: OCCC(O)[CH]c1cccs1 + [OH]; 84.5
C-C: [CH2]CO + O[CH]C(O)c1cccs1; 89.7
C-C: [CH2]O + [CH2]C(O)C(O)c1cccs1; 90.2
C-H: O[CH]CC(O)C(O)c1cccs1 + [H]; 93.8
C-H: OCC[C](O)C(O)c1cccs1 + [H]; 94.9
C-O: [OH] + [CH2]CC(O)C(O)c1cccs1; 96.3
C-O: OCC[CH]C(O)c1cccs1 + [OH]; 97.4
C-H: OC[CH]C(O)C(O)c1cccs1 + [H]; 101.0
C-C: O[CH]C(O)CCO + [c]1cccs1; 104.5
O-H: [O]CCC(O)C(O)c1cccs1 + [H]; 106.3
O-H: [O]C(c1cccs1)C(O)CCO + [H]; 107.7
O-H: [O]C(CCO)C(O)c1cccs1 + [H]; 109.1
C-H: OCCC(O)C(O)c1[c]ccs1 + [H]; 115.6
C-H: OCCC(O)C(O)c1c[c]cs1 + [H]; 115.7
C-H: OCCC(O)C(O)c1cc[c]s1 + [H]; 117.6

OCCC(O)CO

C-C: O[CH]CCO + [CH2]O; 84.1
C-C: [CH2]CO + O[CH]CO; 88.2
C-C: [CH2]O + [CH2]C(O)CO; 88.7
C-H: OCC[C](O)CO + [H]; 93.4
C-H: O[CH]CC(O)CO + [H]; 93.6
C-H: O[CH]C(O)CCO + [H]; 94.3
C-O: [OH] + [CH2]CC(O)CO; 95.7
C-O: [CH2]C(O)CCO + [OH]; 96.9
C-O: OC[CH]CCO + [OH]; 97.2
C-H: OC[CH]C(O)CO + [H]; 100.1
O-H: [O]CC(O)CCO + [H]; 105.7
O-H: [O]CCC(O)CO + [H]; 106.2
O-H: [O]C(CO)CCO + [H]; 107.1

OCCCC(O)C(O)C(F)(F)F

C-C: O[CH]CCCO + O[CH]C(F)(F)F; 86.1
C-C: [CH2]O + [CH2]CC(O)C(O)C(F)(F)F; 87.7
C-C: [CH2]CCO + O[CH]C(O)C(F)(F)F; 89.0
C-C: [CH2]CO + [CH2]C(O)C(O)C(F)(F)F; 92.5
C-C: O[CH]C(O)CCCO + F[C](F)F; 93.7
C-H: OCCCC(O)[C](O)C(F)(F)F + [H]; 94.6
C-O: OCCC[CH]C(O)C(F)(F)F + [OH]; 94.6
C-H: OCCC[C](O)C(O)C(F)(F)F + [H]; 95.0
C-H: O[CH]CCC(O)C(O)C(F)(F)F + [H]; 95.6
C-O: [OH] + [CH2]CCC(O)C(O)C(F)(F)F; 96.9
C-O: OCCCC(O)[CH]C(F)(F)F + [OH]; 97.3
C-H: OCC[CH]C(O)C(O)C(F)(F)F + [H]; 99.3
C-H: OC[CH]CC(O)C(O)C(F)(F)F + [H]; 99.6
O-H: [O]CCCC(O)C(O)C(F)(F)F + [H]; 107.5
O-H: [O]C(CCCO)C(O)C(F)(F)F + [H]; 108.7
O-H: [O]C(C(O)CCCO)C(F)(F)F + [H]; 110.3
C-F: OCCCC(O)C(O)[C](F)F + [F]; 127.0

C#CC(=O)C=CC(O)B(O)O

C-H: C#CC(=O)C=C[C](O)B(O)O + [H]; 72.6
C-B: C#CC(=O)C=C[CH]O + O[B]O; 72.7
C-O: C#CC(=O)C=C[CH]B(O)O + [OH]; 75.9
C-C: [CH]=CC(=O)C#C + O[CH]B(O)O; 90.7
C-C: C#C[C]=O + [CH]=CC(O)B(O)O; 99.0
O-H: C#CC(=O)C=CC([O])B(O)O + [H]; 102.3
C-H: C#CC(=O)C=[C]C(O)B(O)O + [H]; 109.3
C-H: C#CC(=O)[C]=CC(O)B(O)O + [H]; 111.4
C-C: [C]#C + O=[C]C=CC(O)B(O)O; 115.5
O-H: C#CC(=O)C=CC(O)B([O])O + [H]; 116.9
C-H: [C]#CC(=O)C=CC(O)B(O)O + [H]; 132.0
B-O: C#CC(=O)C=CC(O)[B]O + [OH]; 151.8